# Bond dissociation enthalpy by substituent, calculated (isolated molecules, 298.15 K, from a machine-learned potential, ±0.6 kcal/mol)

{"substituent": "acetoxy", "molecule": "CC(=O)Oc1cc(C(C)C)ccn1", "product": "CC(=O)Oc1[c]c(C(C)C)ccn1 + [H]", "bond_dissociation_enthalpy_kcal_per_mol": 113.1}
{"substituent": "trifluoromethyl", "molecule": "CC(C)c1ccnc(C(F)(F)F)c1", "product": "CC(C)c1[c]c(C(F)(F)F)ncc1 + [H]", "bond_dissociation_enthalpy_kcal_per_mol": 113.7}
{"substituent": "isopropyl", "molecule": "CC(C)c1ccnc(C(C)C)c1", "product": "CC(C)c1[c]c(C(C)C)ncc1 + [H]", "bond_dissociation_enthalpy_kcal_per_mol": 112.1}
{"substituent": "methoxycarbonyl", "molecule": "COC(=O)c1cc(C(C)C)ccn1", "product": "COC(=O)c1[c]c(C(C)C)ccn1 + [H]", "bond_dissociation_enthalpy_kcal_per_mol": 114.1}
{"substituent": "ethyl", "molecule": "CCc1cc(C(C)C)ccn1", "product": "CCc1[c]c(C(C)C)ccn1 + [H]", "bond_dissociation_enthalpy_kcal_per_mol": 112.0}
{"substituent": "acetamido", "molecule": "CC(=O)Nc1cc(C(C)C)ccn1", "product": "CC(=O)Nc1[c]c(C(C)C)ccn1 + [H]", "bond_dissociation_enthalpy_kcal_per_mol": 113.3}
{"substituent": "nitro", "molecule": "CC(C)c1ccnc([N+](=O)[O-])c1", "product": "CC(C)c1[c]c([N+](=O)[O-])ncc1 + [H]", "bond_dissociation_enthalpy_kcal_per_mol": 114.5}
{"substituent": "ethynyl", "molecule": "C#Cc1cc(C(C)C)ccn1", "product": "C#Cc1[c]c(C(C)C)ccn1 + [H]", "bond_dissociation_enthalpy_kcal_per_mol": 113.2}
{"substituent": "cyclopropyl", "molecule": "CC(C)c1ccnc(C2CC2)c1", "product": "CC(C)c1[c]c(C2CC2)ncc1 + [H]", "bond_dissociation_enthalpy_kcal_per_mol": 112.8}
{"substituent": "acetyl", "molecule": "CC(=O)c1cc(C(C)C)ccn1", "product": "CC(=O)c1[c]c(C(C)C)ccn1 + [H]", "bond_dissociation_enthalpy_kcal_per_mol": 114.3}
{"substituent": "carboxy", "molecule": "CC(C)c1ccnc(C(=O)O)c1", "product": "CC(C)c1[c]c(C(=O)O)ncc1 + [H]", "bond_dissociation_enthalpy_kcal_per_mol": 115.1}
{"substituent": "cyano", "molecule": "CC(C)c1ccnc(C#N)c1", "product": "CC(C)c1[c]c(C#N)ncc1 + [H]", "bond_dissociation_enthalpy_kcal_per_mol": 113.9}

{"substituent": "aminomethyl", "molecule": "NCc1ccc2c(C(=O)O)c[nH]c2c1", "product": "NCc1[c]cc2c(C(=O)O)c[nH]c2c1 + [H]", "bond_dissociation_enthalpy_kcal_per_mol": 112.8}
{"substituent": "methylsulfonyl", "molecule": "CS(=O)(=O)c1ccc2c(C(=O)O)c[nH]c2c1", "product": "CS(=O)(=O)c1[c]cc2c(C(=O)O)c[nH]c2c1 + [H]", "bond_dissociation_enthalpy_kcal_per_mol": 114.5}
{"substituent": "dimethylamino", "molecule": "CN(C)c1ccc2c(C(=O)O)c[nH]c2c1", "product": "CN(C)c1[c]cc2c(C(=O)O)c[nH]c2c1 + [H]", "bond_dissociation_enthalpy_kcal_per_mol": 111.2}
{"substituent": "acetyl", "molecule": "CC(=O)c1ccc2c(C(=O)O)c[nH]c2c1", "product": "CC(=O)c1[c]cc2c(C(=O)O)c[nH]c2c1 + [H]", "bond_dissociation_enthalpy_kcal_per_mol": 112.2}
{"substituent": "methylthio", "molecule": "CSc1ccc2c(C(=O)O)c[nH]c2c1", "product": "CSc1[c]cc2c(C(=O)O)c[nH]c2c1 + [H]", "bond_dissociation_enthalpy_kcal_per_mol": 112.2}
{"substituent": "methyl", "molecule": "Cc1ccc2c(C(=O)O)c[nH]c2c1", "product": "Cc1[c]cc2c(C(=O)O)c[nH]c2c1 + [H]", "bond_dissociation_enthalpy_kcal_per_mol": 112.9}
{"substituent": "methoxy", "molecule": "COc1ccc2c(C(=O)O)c[nH]c2c1", "product": "COc1[c]cc2c(C(=O)O)c[nH]c2c1 + [H]", "bond_dissociation_enthalpy_kcal_per_mol": 113.0}
{"substituent": "methoxycarbonyl", "molecule": "COC(=O)c1ccc2c(C(=O)O)c[nH]c2c1", "product": "COC(=O)c1[c]cc2c(C(=O)O)c[nH]c2c1 + [H]", "bond_dissociation_enthalpy_kcal_per_mol": 114.0}
{"substituent": "chloro", "molecule": "O=C(O)c1c[nH]c2cc(Cl)ccc12", "product": "O=C(O)c1c[nH]c2cc(Cl)[c]cc12 + [H]", "bond_dissociation_enthalpy_kcal_per_mol": 114.7}
{"substituent": "tert-butyl", "molecule": "CC(C)(C)c1ccc2c(C(=O)O)c[nH]c2c1", "product": "CC(C)(C)c1[c]cc2c(C(=O)O)c[nH]c2c1 + [H]", "bond_dissociation_enthalpy_kcal_per_mol": 111.6}
{"substituent": "trifluoromethyl", "molecule": "O=C(O)c1c[nH]c2cc(C(F)(F)F)ccc12", "product": "O=C(O)c1c[nH]c2cc(C(F)(F)F)[c]cc12 + [H]", "bond_dissociation_enthalpy_kcal_per_mol": 114.4}
{"substituent": "phenyl", "molecule": "O=C(O)c1c[nH]c2cc(-c3ccccc3)ccc12", "product": "O=C(O)c1c[nH]c2cc(-c3ccccc3)[c]cc12 + [H]", "bond_dissociation_enthalpy_kcal_per_mol": 112.8}

{"substituent": "trifluoromethyl", "molecule": "O=S(=O)(NCC(F)(F)F)c1ccccc1", "product": "O=S(=O)(NCC(F)(F)F)c1[c]cccc1 + [H]", "bond_dissociation_enthalpy_kcal_per_mol": 114.1}
{"substituent": "formyl", "molecule": "O=CCNS(=O)(=O)c1ccccc1", "product": "O=CCNS(=O)(=O)c1[c]cccc1 + [H]", "bond_dissociation_enthalpy_kcal_per_mol": 114.5}
{"substituent": "methylthio", "molecule": "CSCNS(=O)(=O)c1ccccc1", "product": "CSCNS(=O)(=O)c1[c]cccc1 + [H]", "bond_dissociation_enthalpy_kcal_per_mol": 114.2}
{"substituent": "mercapto", "molecule": "O=S(=O)(NCS)c1ccccc1", "product": "O=S(=O)(NCS)c1[c]cccc1 + [H]", "bond_dissociation_enthalpy_kcal_per_mol": 114.3}
{"substituent": "cyano", "molecule": "N#CCNS(=O)(=O)c1ccccc1", "product": "N#CCNS(=O)(=O)c1[c]cccc1 + [H]", "bond_dissociation_enthalpy_kcal_per_mol": 114.2}
{"substituent": "vinyl", "molecule": "C=CCNS(=O)(=O)c1ccccc1", "product": "C=CCNS(=O)(=O)c1[c]cccc1 + [H]", "bond_dissociation_enthalpy_kcal_per_mol": 114.2}
{"substituent": "carbamoyl", "molecule": "NC(=O)CNS(=O)(=O)c1ccccc1", "product": "NC(=O)CNS(=O)(=O)c1[c]cccc1 + [H]", "bond_dissociation_enthalpy_kcal_per_mol": 114.1}
{"substituent": "nitro", "molecule": "O=[N+]([O-])CNS(=O)(=O)c1ccccc1", "product": "O=[N+]([O-])CNS(=O)(=O)c1[c]cccc1 + [H]", "bond_dissociation_enthalpy_kcal_per_mol": 114.5}
{"substituent": "isopropyl", "molecule": "CC(C)CNS(=O)(=O)c1ccccc1", "product": "CC(C)CNS(=O)(=O)c1[c]cccc1 + [H]", "bond_dissociation_enthalpy_kcal_per_mol": 114.2}
{"substituent": "H", "molecule": "CNS(=O)(=O)c1ccccc1", "product": "CNS(=O)(=O)c1[c]cccc1 + [H]", "bond_dissociation_enthalpy_kcal_per_mol": 114.3}
{"substituent": "cyclopropyl", "molecule": "O=S(=O)(NCC1CC1)c1ccccc1", "product": "O=S(=O)(NCC1CC1)c1[c]cccc1 + [H]", "bond_dissociation_enthalpy_kcal_per_mol": 114.3}
{"substituent": "amino", "molecule": "NCNS(=O)(=O)c1ccccc1", "product": "NCNS(=O)(=O)c1[c]cccc1 + [H]", "bond_dissociation_enthalpy_kcal_per_mol": 114.6}